**Reaction enthalpies from bond strengths, computed (isolated molecules, 298.15 K, bond dissociation enthalpies in kcal/mol, from a machine-learned potential, ±0.6 kcal/mol)**

O=C(Nc1ncno1)c1cncnc1 + chloromethane, CCl → CC(=O)Nc1ncno1 + Clc1cncnc1
Broken: C-C in O=C(Nc1ncno1)c1cncnc1 99.7, C-Cl in chloromethane, CCl 83.6
Formed: C-C in CC(=O)Nc1ncno1 91.3, C-Cl in Clc1cncnc1 96.5
ΔH = 183.3 - 187.8 = -4.5 kcal/mol